**Binding of pairs of molecules, computed (gas phase, best geometry found, against the relaxed molecules far apart, ±0.1 kcal/mol)**

pair: interaction energy (kcal/mol)
C[C@@H](F)B(O)O with CC=O: -5.9
CS/C(C)=N/O with C1CO1: -8.7